Tautomeric equilibria, computed (isolated molecules, 298.15 K, from a machine-learned potential, ±1.7 kJ/mol):

tautomer A: tautomer B, ΔH (A to B) (kJ/mol), ΔG (A to B) (kJ/mol), B at equilibrium (%)
C=Cc1cc(C=O)n[nH]1: C=Cc1cc(C=O)[nH]n1, -3.1, -2.4, 73
C=Cc1cc(C=O)n[nH]1: C=CC1=CC(=CO)N=N1, 93.3, 95.5, <1
C=Cc1cc(C=O)n[nH]1: CC=C1C=C(C=O)N=N1, 91.1, 90.3, <1
C=Cc1cc(C=O)n[nH]1: C=CC1=CC(C=O)N=N1, 128.1, 127.1, <1
C=Cc1cc(CN)n[nH]1: CC=C1C=C(CN)N=N1, 77.9, 77.9, <1
C=Cc1cc(CN)n[nH]1: C=Cc1cc(CN)[nH]n1, -7.2, -5.3, 90
C=Cc1cc(CO)[nH]n1: C=Cc1cc(CO)n[nH]1, 0.9, -0.3, 53
C=Cc1cc(CO)[nH]n1: CC=C1C=C(CO)N=N1, 82.0, 81.0, <1
C=Cc1cc(Cl)[nH]n1: CC=C1C=C(Cl)N=N1, 78.2, 77.2, <1
C=Cc1cc(Cl)[nH]n1: C=Cc1cc(Cl)n[nH]1, -2.6, -3.1, 78
C=Cc1cc(Cl)n[nH]1: CC=C1C=C(Cl)N=N1, 80.8, 80.3, <1
C=Cc1cc(Cl)n[nH]1: C=Cc1cc(Cl)[nH]n1, 2.6, 3.1, 22
C=Cc1cc(NC(C)=O)n[nH]1: CC=C1C=C(NC(C)=O)N=N1, 69.0, 69.2, <1
C=Cc1cc(NC(C)=O)n[nH]1: C=C(O)N=C1CC(=CC)N=N1, 193.1, 196.8, <1
C=Cc1cc(NC(C)=O)n[nH]1: C=CC1=NN=C(N=C(C)O)C1, 77.2, 82.6, <1
C=Cc1cc(NC(C)=O)n[nH]1: C=Cc1cc(NC(=C)O)n[nH]1, 101.1, 103.6, <1
C=Cc1cc(O)[nH]n1: CC=C1C=C(O)N=N1, 61.1, 61.1, <1
C=Cc1cc(O)[nH]n1: C=CC1=NNC(=O)C1, -19.1, -18.8, >99
C=Cc1cc(O)[nH]n1: C=Cc1cc(O)n[nH]1, -12.5, -12.5, >99
C=Cc1cc(O)[nH]n1: C=CC1=NN=C(O)C1, 41.2, 42.8, <1
C=Cc1cc(OC(C)=O)[nH]n1: C=Cc1cc(OC(=C)O)n[nH]1, 96.6, 98.9, <1
C=Cc1cc(OC(C)=O)[nH]n1: C=Cc1cc(OC(=C)O)[nH]n1, 114.8, 115.9, <1
C=Cc1cc(OC(C)=O)[nH]n1: C=Cc1cc(OC(C)=O)n[nH]1, -0.2, -1.8, 67
C=Cc1cc(OC(C)=O)[nH]n1: C=C(O)OC1=CC(=CC)N=N1, 179.5, 181.0, <1